**Bond dissociation enthalpies of O=C(c1cnno1)C1CCCC2CCCCC21 (computed, isolated molecules, 298.15 K, some bonds left out, machine-learned potential, ±0.6 kcal/mol)**

bond,radicals formed,bond dissociation enthalpy (kcal/mol)
C-C,O=[C]c1cnno1 + [CH]1CCCC2CCCCC12,88.5
C-H,O=C(c1[c]nno1)C1CCCC2CCCCC21 + [H],122.7
C-H,O=C([C]1CCCC2CCCCC12)c1cnno1 + [H],92.9
C-H,O=C(c1cnno1)C1[CH]CCC2CCCCC21 + [H],100.3
C-H,O=C(c1cnno1)C1C[CH]CC2CCCCC21 + [H],99.3
C-H,O=C(c1cnno1)C1CC[CH]C2CCCCC21 + [H],99.6
C-H,O=C(c1cnno1)C1CCC[C]2CCCCC21 + [H],97.8
C-H,O=C(c1cnno1)C1CCCC2[CH]CCCC21 + [H],99.4
C-H,O=C(c1cnno1)C1CCCC2C[CH]CCC21 + [H],99.1
C-H,O=C(c1cnno1)C1CCCC2CC[CH]CC21 + [H],99.1
C-H,O=C(c1cnno1)C1CCCC2CCC[CH]C21 + [H],99.5
C-H,O=C(c1cnno1)C1CCCC2CCCC[C]21 + [H],99.8